Conformers, calculated (gas phase, atoms numbered as in the SMILES, hydrogens last, from a machine-learned potential, ±0.4 kJ/mol)

CC(C)(C)/C=C/[C@H](O)c1cccs1

conformer,shape,relative energy (kJ/mol)
1,C1-C2-C5-C6 0°; C5-C6-C7-O8 6°; C6-C7-O8-H26 -167°; C6-C7-C9-C10 -131°,0.00
2,C1-C2-C5-C6 -1°; C5-C6-C7-O8 136°; C6-C7-O8-H26 -179°; C6-C7-C9-C10 -105°,1.40
3,C1-C2-C5-C6 0°; C5-C6-C7-O8 1°; C6-C7-O8-H26 -76°; C6-C7-C9-C10 -144°,1.78
4,C1-C2-C5-C6 -120°; C5-C6-C7-O8 3°; C6-C7-O8-H26 -79°; C6-C7-C9-C10 25°,1.90
5,C1-C2-C5-C6 -122°; C5-C6-C7-O8 -125°; C6-C7-O8-H26 -171°; C6-C7-C9-C10 89°,3.24

CC(=O)[C@H]1C=CCC[C@H]1C1CCC1

conformer,shape,relative energy (kJ/mol)
1,C1-C2-C4-C5 161°; C8-C9-C10-C11 -54°,0.00
2,C1-C2-C4-C5 -57°; C8-C9-C10-C11 -171°,2.36
3,C1-C2-C4-C5 -19°; C8-C9-C10-C11 -54°,3.33
4,C1-C2-C4-C5 84°; C8-C9-C10-C11 -175°,5.93
5,C1-C2-C4-C5 -51°; C8-C9-C10-C11 -66°,8.22

CC(=O)[C@H]1C=CCC[C@@H]1C1CCC1

conformer,shape,relative energy (kJ/mol)
1,C1-C2-C4-C5 51°; C8-C9-C10-C11 168°,0.00
2,C1-C2-C4-C5 88°; C8-C9-C10-C11 64°,1.66
3,C1-C2-C4-C5 -65°; C8-C9-C10-C11 64°,2.06

CC(=O)NCC(=O)C[C@H](O)c1ccccc1

conformer,shape,relative energy (kJ/mol)
1,C1-C2-N4-C5 179°; C2-N4-C5-C6 177°; N4-C5-C6-O7 4°; C5-C6-C8-C9 -168°; C6-C8-C9-O10 -63°; hydrogen bond O10-H···O7 2.08 Å,0.00
2,C1-C2-N4-C5 -178°; C2-N4-C5-C6 175°; N4-C5-C6-O7 4°; C5-C6-C8-C9 -168°; C6-C8-C9-O10 -62°; hydrogen bond O10-H···O7 2.07 Å,0.07
3,C1-C2-N4-C5 171°; C2-N4-C5-C6 -64°; N4-C5-C6-O7 -28°; C5-C6-C8-C9 -179°; C6-C8-C9-O10 -60°; hydrogen bond O10-H···O7 2.10 Å,3.46
4,C1-C2-N4-C5 178°; C2-N4-C5-C6 73°; N4-C5-C6-O7 -171°; C5-C6-C8-C9 -179°; C6-C8-C9-O10 -60°; hydrogen bond O10-H···O7 2.08 Å,6.23
5,C1-C2-N4-C5 -176°; C2-N4-C5-C6 170°; N4-C5-C6-O7 -2°; C5-C6-C8-C9 -110°; C6-C8-C9-O10 -180°,7.95

COc1ccc([C@](O)(C#N)CC#N)cc1

conformer,shape,relative energy (kJ/mol)
1,C1-O2-C3-C4 -179°; C5-C6-C7-O8 -37°; C6-C7-O8-H21 -53°; C6-C7-C11-C12 60°,0.00
2,C1-O2-C3-C4 180°; C5-C6-C7-O8 146°; C6-C7-O8-H21 -53°; C6-C7-C11-C12 60°,1.62
3,C1-O2-C3-C4 1°; C5-C6-C7-O8 -16°; C6-C7-O8-H21 180°; C6-C7-C11-C12 -173°,2.53
4,C1-O2-C3-C4 0°; C5-C6-C7-O8 -28°; C6-C7-O8-H21 -178°; C6-C7-C11-C12 -62°,7.15

C[C@H]1[C@H](F)[C@](C#N)(OCCN(C)C)CN1B(O)O

conformer,shape,relative energy (kJ/mol)
1,C3-C5-O8-C9 61°; C5-O8-C9-C10 177°; O8-C9-C10-N11 59°; C9-C10-N11-C12 -176°; C14-N15-B16-O17 -170°,0.00
2,C3-C5-O8-C9 62°; C5-O8-C9-C10 177°; O8-C9-C10-N11 -179°; C9-C10-N11-C12 -161°; C14-N15-B16-O17 -173°,0.26
3,C3-C5-O8-C9 62°; C5-O8-C9-C10 179°; O8-C9-C10-N11 179°; C9-C10-N11-C12 65°; C14-N15-B16-O17 -171°,1.31
4,C3-C5-O8-C9 -173°; C5-O8-C9-C10 -178°; O8-C9-C10-N11 -65°; C9-C10-N11-C12 75°; C14-N15-B16-O17 7°,6.46